**Binding of pairs of molecules (calculated, gas phase, best geometry found, against the relaxed molecules far apart, machine-learned potential, ±0.1 kcal/mol)**

pair: binding energy (kcal/mol); closest contact
- C=C/C=N/CCl with acetylene, C#C: 3.8; N···H 2.30 Å
- FC(F)CCCl with thiophene, c1ccsc1: 3.8; H···C 2.71 Å
- [SiH3]/C=C/C[SiH3] with dimethyl sulfide, CSC: 3.9; H···H 2.33 Å
- C#CCC(C)C with chloroform, ClC(Cl)Cl: 4.6; C···H 2.49 Å
- NCP with acetaldehyde, CC=O: 4.6; H···O 2.58 Å
- FC(F)[C@@H]1CS1 with benzonitrile, N#Cc1ccccc1: 5.5; H···N 2.47 Å
- CC(=O)[C@@H](O)Br with ethanol, CCO: 6.8; O···H 2.27 Å
- O=CC/C=C/Cl with acetaldehyde, CC=O: 6.9; O···H 2.48 Å
- [C-]#[N+]CC(N)=O with trimethylamine, CN(C)C: 10.4; H···N 1.89 Å
- OCC#CCl with acetic acid, CC(=O)O: 11.0; O···H 1.84 Å
- hydrosulfide, [SH-] with acetone, CC(C)=O: 13.0; S···H 2.71 Å
- guanidinium, NC(N)=[NH2+] with dimethylamine, CNC: 19.9; H···N 1.75 Å